Geometry, computed (isolated molecules, Å, at the energy minimum)

40
C14H22ClNOS
C 1.14 0.78 1.60
C -1.25 -0.38 -1.95
H -5.30 -0.27 -1.20
H -5.32 -1.84 -0.36
C 1.92 -1.19 0.11
H -0.58 1.82 -1.03
H -3.84 -0.86 -0.37
N -0.14 1.09 -0.49
O -4.34 -1.87 -2.12
C -0.00 -0.08 -1.26
Cl 1.25 0.17 -2.69
H 1.99 -3.23 0.84
H 1.91 1.55 -0.28
C 0.74 3.00 0.77
C 0.52 -1.33 -0.52
C -2.30 -0.67 -2.46
H 0.87 3.73 -0.02
H 2.75 3.30 1.49
H 2.68 -3.02 -0.78
H 0.13 0.50 1.89
S -0.67 -1.93 0.73
H -4.17 -0.16 -3.28
C 1.75 3.15 1.91
C 1.98 -0.49 1.47
H 2.50 -0.60 -0.60
H 3.58 -2.48 0.64
H 2.67 1.50 3.01
C -4.71 -1.16 -0.95
H -0.28 3.07 1.16
C 1.69 1.79 2.64
H -3.46 -1.65 -3.92
H 1.02 1.85 3.50
H 1.69 -1.20 2.26
C 2.58 -2.57 0.21
C -3.60 -1.06 -3.01
C 0.98 1.57 0.30
H 1.53 3.99 2.56
H -1.53 -2.47 -0.15
H 3.03 -0.25 1.65
H 0.59 -2.10 -1.28
SMILES: COCC#C[C@@]1(Cl)N[C@H]2CCC[C@@H]2C[C@@H](C)[C@H]1S